## Enthalpies of isomers (calculated, gas phase, 298.15 K, ±0.009 eV)

### C6H9NO

isomer           enthalpy above the lowest of these (eV)
C=C/C=C\NC(C)=O  0.032
C=C/C=C/NC(C)=O  0.000

### C11H14O

isomer                enthalpy above the lowest of these (eV)
C#CC/C=C/C=C\C=C\CCO  0.121
C#CC/C=C/C=C\C=C/CCO  0.101
C#CC/C=C/C=C/C=C\CCO  0.038
C#CC/C=C/C=C/C=C/CCO  0.000

### C8H10O3

isomer                          enthalpy above the lowest of these (eV)
C=C[C@@H]1C[C@@H](C(C)=O)OC1=O  0.004
C=C[C@@H]1C[C@H](C(C)=O)OC1=O   0.000